Relaxed molecules: calculated positions (Å); atoms in no particular order

20
C10H8Cl2
C -0.500 0.991 -1.409
C 0.050 -0.255 0.699
H -1.999 2.566 -1.549
H -0.407 1.706 -4.039
H 2.462 -2.658 0.560
C 1.052 -1.082 0.176
C -1.270 1.995 -2.110
C 0.353 -1.332 2.859
H 0.223 0.432 -1.991
C 1.337 -2.141 2.308
H 1.338 -0.999 -0.862
H -1.406 1.320 0.440
C -0.281 -0.398 2.050
Cl -2.031 3.423 -4.256
C -0.666 0.739 -0.098
Cl 2.131 -3.316 3.297
H -1.053 0.231 2.474
C 1.693 -2.020 0.969
H 0.089 -1.438 3.900
C -1.112 2.235 -3.416

Bonds of each atom but hydrogen, with their lengths:
C1: C7 1.446, H9 1.083, C15 1.345
C2: C6 1.401, C13 1.398, C15 1.461
C6: C2 1.401, H11 1.080, C18 1.385
C7: C1 1.446, H3 1.083, C20 1.337
C8: C10 1.388, C13 1.389, H19 1.079
C10: C8 1.388, Cl16 1.729, C18 1.391
C13: C2 1.398, C8 1.389, H17 1.082
Cl14: C20 1.721
C15: C1 1.345, C2 1.461, H12 1.084
Cl16: C10 1.729
C18: H5 1.080, C6 1.385, C10 1.391
C20: H4 1.079, C7 1.337, Cl14 1.721

Double bonds: C1=C15, C7=C20
Aromatic bonds: C2:C6, C2:C13, C6:C18, C8:C10, C8:C13, C10:C18

SMILES: Cl/C=C/C=C/c1ccc(Cl)cc1

Atoms in the order of the SMILES: Cl14, C20, C7, C1, C15, C2, C13, C8, C10, Cl16, C18, C6


22
C8H11FO2
H 0.793 -1.711 -3.971
H 1.222 -1.320 2.756
O -0.168 -0.175 1.883
C -0.296 -0.642 -2.378
H 2.151 0.869 0.784
C -1.843 1.426 1.536
H -2.197 2.220 0.879
O -1.024 -1.775 -2.872
C -0.416 0.755 -0.353
H 0.893 -2.494 -2.309
H 3.183 -0.302 1.777
H -0.484 1.642 -0.974
H -2.523 0.577 1.493
H -0.407 0.251 -2.984
C 0.398 -1.790 -2.967
C 2.208 0.068 1.503
C 1.138 -0.497 2.062
C -0.455 0.988 1.129
H -0.263 -1.338 -0.308
H 0.249 1.780 1.406
F -1.831 1.913 2.829
C -0.329 -0.447 -0.920

Bonds of each atom but hydrogen, with their lengths:
O3: C17 1.357, C18 1.415
C4: O8 1.434, H14 1.085, C15 1.465, C22 1.471
C6: H7 1.090, H13 1.089, C18 1.511, F21 1.382
O8: C4 1.434, C15 1.425
C9: H12 1.085, C18 1.501, C22 1.332
C15: H1 1.082, C4 1.465, O8 1.425, H10 1.083
C16: H5 1.078, H11 1.078, C17 1.333
C17: H2 1.080, O3 1.357, C16 1.333
C18: O3 1.415, C6 1.511, C9 1.501, H20 1.095
F21: C6 1.382
C22: C4 1.471, C9 1.332, H19 1.083

Double bonds: C9=C22, C16=C17

SMILES: C=CO[C@@H](/C=C/[C@H]1CO1)CF

Atoms in the order of the SMILES: C16, C17, O3, C18, C9, C22, C4, C15, O8, C6, F21


21
C8H7F3N2O
C -0.884 1.352 -1.175
F -3.092 2.012 0.329
C 0.539 -1.459 -0.449
H -1.200 2.385 -1.230
H 1.186 1.878 -0.753
N 1.634 -2.390 1.483
H 2.568 -1.053 2.734
C 1.989 -1.149 1.824
C 0.533 1.022 -0.870
C -2.507 0.808 0.385
O -1.916 0.480 -0.779
H 0.642 -3.532 0.095
C 0.921 -2.521 0.361
N -0.066 0.790 -2.198
F -1.648 0.847 1.404
C 1.659 -0.021 1.085
H -0.032 -1.625 -1.350
C 0.915 -0.173 -0.080
H 1.978 0.958 1.418
F -3.431 -0.093 0.643
H 0.216 1.486 -2.876

Bonds of each atom but hydrogen, with their lengths:
C1: H4 1.082, C9 1.487, O11 1.408, N14 1.425
F2: C10 1.340
C3: C13 1.389, H17 1.080, C18 1.390
N6: C8 1.335, C13 1.336
C8: N6 1.335, H7 1.083, C16 1.388
C9: C1 1.487, H5 1.083, N14 1.475, C18 1.483
C10: F2 1.340, O11 1.346, F15 1.333, F20 1.316
O11: C1 1.408, C10 1.346
C13: C3 1.389, N6 1.336, H12 1.082
N14: C1 1.425, C9 1.475, H21 1.012
F15: C10 1.333
C16: C8 1.388, C18 1.391, H19 1.082
C18: C3 1.390, C9 1.483, C16 1.391
F20: C10 1.316

Aromatic bonds: C3:C13, C3:C18, N6:C8, N6:C13, C8:C16, C16:C18

SMILES: FC(F)(F)O[C@@H]1N[C@@H]1c1ccncc1

Atoms in the order of the SMILES: F15, C10, F20, F2, O11, C1, N14, C9, C18, C3, C13, N6, C8, C16


21
C6H13FO
C -0.068 -0.451 2.181
H 1.859 -1.367 2.506
H -0.711 0.259 2.704
C -0.825 0.668 -1.456
H 0.855 -0.617 -3.928
H 0.883 -0.657 0.256
H -1.573 -0.800 -0.107
H -1.775 0.793 -1.990
H 0.766 1.103 -3.488
H 1.752 0.318 3.054
F 0.923 -1.060 4.254
C 0.238 0.146 -3.462
H 0.716 1.002 0.799
C 1.208 -0.623 2.966
C -1.070 0.168 -0.052
H -0.695 0.246 -4.026
H -0.327 1.648 -1.434
H -0.595 -1.407 2.154
H -1.756 0.858 0.445
O -0.013 -0.262 -2.139
C 0.208 0.033 0.764

Bonds of each atom but hydrogen, with their lengths:
C1: H3 1.091, C14 1.508, H18 1.092, C21 1.523
C4: H8 1.097, C15 1.510, H17 1.099, O20 1.411
F11: C14 1.390
C12: H5 1.086, H9 1.093, H16 1.095, O20 1.407
C14: C1 1.508, H2 1.090, H10 1.090, F11 1.390
C15: C4 1.510, H7 1.092, H19 1.093, C21 1.522
O20: C4 1.411, C12 1.407
C21: C1 1.523, H6 1.091, H13 1.095, C15 1.522

SMILES: COCCCCCF

Atoms in the order of the SMILES: C12, O20, C4, C15, C21, C1, C14, F11


24
C9H14O
C -2.383 -1.598 0.260
H -1.937 -2.426 -0.278
C 1.236 -1.203 0.512
C 0.628 0.046 -0.041
C -0.660 0.002 -0.838
H 2.903 -1.928 1.681
H 0.492 -1.706 1.138
C 1.043 1.307 0.114
H -1.964 0.463 0.875
H 0.680 3.056 -1.125
H -0.270 1.361 -2.464
O -3.054 -0.639 -0.565
H 1.429 -1.890 -0.317
H -0.471 2.831 0.175
H -2.897 -1.848 1.179
C 0.135 2.298 -0.563
H -1.747 1.755 -1.592
H 2.335 -0.331 2.161
H -0.652 -0.787 -1.595
H 3.282 -0.522 0.688
C -1.831 -0.258 0.071
C -0.723 1.402 -1.474
C 2.513 -0.983 1.307
H 1.911 1.602 0.688

Bonds of each atom but hydrogen, with their lengths:
C1: H2 1.083, O12 1.432, H15 1.082, C21 1.462
C3: C4 1.495, H7 1.095, H13 1.094, C23 1.520
C4: C3 1.495, C5 1.515, C8 1.337
C5: C4 1.515, H19 1.093, C21 1.505, C22 1.539
C8: C4 1.337, C16 1.505, H24 1.082
O12: C1 1.432, C21 1.430
C16: C8 1.505, H10 1.090, H14 1.094, C22 1.539
C21: C1 1.462, C5 1.505, H9 1.088, O12 1.430
C22: C5 1.539, H11 1.089, C16 1.539, H17 1.090
C23: C3 1.520, H6 1.089, H18 1.089, H20 1.090

Double bond: C4=C8

SMILES: CCC1=CCC[C@@H]1[C@@H]1CO1

Atoms in the order of the SMILES: C23, C3, C4, C8, C16, C22, C5, C21, C1, O12


23
C9H12O2
H -1.288 2.298 1.139
H -1.788 -1.923 -0.495
C 0.613 -1.227 -1.453
C -0.297 2.562 3.627
H -1.840 1.138 -0.917
H 3.441 -1.242 -2.976
H -0.773 3.470 3.280
C -0.652 -0.516 -1.734
C -0.245 1.470 2.854
H 3.229 -1.276 -1.203
C 2.808 -1.570 -2.160
C -0.807 1.401 1.517
H -0.706 -0.047 -2.704
H 0.134 2.573 4.617
O 0.808 -1.980 -0.530
H 0.238 0.573 3.225
H -0.277 -0.596 1.128
H 2.688 -2.650 -2.178
C -1.912 -1.051 -1.119
C -0.760 0.299 0.755
C -1.348 0.231 -0.591
O 1.548 -0.925 -2.369
H -2.811 -1.012 -1.714

Bonds of each atom but hydrogen, with their lengths:
C3: C8 1.478, O15 1.207, O22 1.343
C4: H7 1.082, C9 1.339, H14 1.080
C8: C3 1.478, H13 1.079, C19 1.501, C21 1.533
C9: C4 1.339, C12 1.452, H16 1.084
C11: H6 1.084, H10 1.086, H18 1.087, O22 1.431
C12: H1 1.086, C9 1.452, C20 1.341
O15: C3 1.207
C19: H2 1.079, C8 1.501, C21 1.497, H23 1.079
C20: C12 1.341, H17 1.083, C21 1.470
C21: H5 1.082, C8 1.533, C19 1.497, C20 1.470
O22: C3 1.343, C11 1.431

Double bonds: C3=O15, C4=C9, C12=C20

SMILES: C=C/C=C/[C@@H]1C[C@@H]1C(=O)OC

Atoms in the order of the SMILES: C4, C9, C12, C20, C21, C19, C8, C3, O15, O22, C11


21
C6H8F5NO
C 0.163 0.456 -1.506
H 2.414 -0.666 -0.594
C -1.910 -0.028 0.454
H -0.069 1.520 -1.542
H 1.033 0.282 -2.134
C 2.556 1.152 0.481
C -0.453 -0.266 0.798
F 3.821 0.947 0.853
H -2.485 -2.055 1.021
O -0.164 -0.708 1.897
F -3.915 -1.142 -0.023
C 1.868 -0.167 0.206
F 2.580 1.935 -0.610
F -2.084 -1.924 -0.924
H -0.664 -0.118 -1.912
H -2.077 0.618 -0.402
H -2.364 0.421 1.334
H 1.915 -0.762 1.113
F 1.947 1.840 1.445
N 0.483 0.010 -0.155
C -2.594 -1.347 0.202

Bonds of each atom but hydrogen, with their lengths:
C1: H4 1.090, H5 1.087, H15 1.085, N20 1.458
C3: C7 1.516, H16 1.085, H17 1.087, C21 1.507
C6: F8 1.334, C12 1.513, F13 1.343, F19 1.332
C7: C3 1.516, O10 1.219, N20 1.364
F8: C6 1.334
O10: C7 1.219
F11: C21 1.356
C12: H2 1.090, C6 1.513, H18 1.086, N20 1.442
F13: C6 1.343
F14: C21 1.364
F19: C6 1.332
N20: C1 1.458, C7 1.364, C12 1.442
C21: C3 1.507, H9 1.088, F11 1.356, F14 1.364

Double bond: C7=O10

SMILES: CN(CC(F)(F)F)C(=O)CC(F)F

Atoms in the order of the SMILES: C1, N20, C12, C6, F19, F8, F13, C7, O10, C3, C21, F14, F11


20
C6H10O3S
C -1.651 0.428 -1.940
H -0.883 1.545 -0.552
H -1.296 -0.329 1.052
H -0.763 0.608 -2.550
O -1.766 1.381 -0.908
C 2.683 0.858 2.073
S 0.906 -2.066 -1.270
H -1.659 -1.689 -2.286
C 0.732 0.241 0.962
C -1.620 -1.021 -1.428
O 1.627 -0.096 1.885
H 2.271 1.818 2.369
H -2.503 -1.178 -0.803
H -0.155 -1.629 1.469
O 0.778 1.277 0.336
H -2.527 0.540 -2.576
C -0.380 -1.305 -0.638
H 3.245 0.974 1.152
H 3.306 0.446 2.857
C -0.347 -0.799 0.795

Bonds of each atom but hydrogen, with their lengths:
C1: H4 1.092, O5 1.409, C10 1.537, H16 1.088
O5: C1 1.409, H2 0.966
C6: O11 1.435, H12 1.086, H18 1.085, H19 1.083
S7: C17 1.622
C9: O11 1.329, O15 1.211, C20 1.508
C10: C1 1.537, H8 1.088, H13 1.093, C17 1.497
O11: C6 1.435, C9 1.329
O15: C9 1.211
C17: S7 1.622, C10 1.497, C20 1.520
C20: H3 1.090, C9 1.508, H14 1.086, C17 1.520

Double bonds: S7=C17, C9=O15

SMILES: COC(=O)CC(=S)CCO

Atoms in the order of the SMILES: C6, O11, C9, O15, C20, C17, S7, C10, C1, O5